# Reaction energies, computed (gas phase, 298.15 K, ±0.03 eV)

| reaction | ΔH (eV) |
| --- | --- |
| O=C(O)C1CC(O)OC1=O + chlorine, ClCl → O=C(O)C1CC(O)(Cl)OC1=O + hydrogen chloride, Cl | -1.296 |
| O=C(O)C1CC(O)OC1=O → O=C1CCC(O)O1 + carbon dioxide, O=C=O | -0.329 |
| O=C(O)C1CC(S)OC1=O + methane, C → CC1CC(S)OC1=O + formic acid, O=CO | 0.277 |
| O=C(O)C1CC(S)OC1=O + methanol, CO → COC(=O)C1CC(S)OC1=O + water, O | -0.208 |